Conformers (computed, gas phase, atoms numbered as in the SMILES, hydrogens last, from a machine-learned potential, ±0.004 eV):

**Fc1ccc(CC=C=Cc2ccccc2)cc1**

conformer: shape | energy above the lowest (eV)
1: C4-C5-C6-C7 74°; C5-C6-C7-C8 -110°; C8-C9-C10-C11 -175° | 0.000
2: C4-C5-C6-C7 -76°; C5-C6-C7-C8 108°; C8-C9-C10-C11 -5° | 0.000
3: C4-C5-C6-C7 -101°; C5-C6-C7-C8 -106°; C8-C9-C10-C11 -177° | 0.001

**Nc1cccnc1C(=O)O**

1: H11-N1-C2-C3 171°; N6-C7-C8-O9 -178°; C7-C8-O10-H16 0°; hydrogen bond N1-H···O9 1.96 Å; hydrogen bond O10-H···N6 1.94 Å | 0.000
2: H11-N1-C2-C3 169°; N6-C7-C8-O9 -177°; C7-C8-O10-H16 -180°; hydrogen bond N1-H···O9 1.94 Å | 0.222

**CCc1cncc(NC(=O)c2ccccn2)c1**

1: C1-C2-C3-C4 107°; C6-C7-N8-C9 180°; C7-N8-C9-O10 0°; N8-C9-C11-C12 180°; hydrogen bond N8-H···N16 2.11 Å | 0.000
2: C1-C2-C3-C4 -101°; C6-C7-N8-C9 -177°; C7-N8-C9-O10 0°; N8-C9-C11-C12 -178°; hydrogen bond N8-H···N16 2.12 Å | 0.001
3: C1-C2-C3-C4 -92°; C6-C7-N8-C9 179°; C7-N8-C9-O10 0°; N8-C9-C11-C12 -180°; hydrogen bond N8-H···N16 2.11 Å | 0.001
4: C1-C2-C3-C4 21°; C6-C7-N8-C9 179°; C7-N8-C9-O10 1°; N8-C9-C11-C12 -180°; hydrogen bond N8-H···N16 2.11 Å | 0.047
5: C1-C2-C3-C4 91°; C6-C7-N8-C9 0°; C7-N8-C9-O10 0°; N8-C9-C11-C12 -180°; hydrogen bond N8-H···N16 2.10 Å | 0.060

**CN(C)[C@@H]1CCc2nnoc2C1**

1: C1-N2-C4-C5 49° | 0.000
2: C1-N2-C4-C5 64° | 0.002
3: C1-N2-C4-C5 -60° | 0.017
4: C1-N2-C4-C5 -153° | 0.101

**N#CCNS(=O)(=O)c1cccc(F)c1**

1: C2-C3-N4-S5 -85°; C3-N4-S5-O6 -50°; N4-S5-C8-C9 77° | 0.000
2: C2-C3-N4-S5 -173°; C3-N4-S5-O6 -179°; N4-S5-C8-C9 93° | 0.069
3: C2-C3-N4-S5 -80°; C3-N4-S5-O6 -17°; N4-S5-C8-C9 -98° | 0.070
4: C2-C3-N4-S5 -171°; C3-N4-S5-O6 -28°; N4-S5-C8-C9 72° | 0.089
5: C2-C3-N4-S5 84°; C3-N4-S5-O6 -154°; N4-S5-C8-C9 79° | 0.112

**C=C(C)/C=C(/C)c1ccc([N+](=O)[O-])cc1**

1: C1-C2-C4-C5 180°; C4-C5-C7-C8 92°; C9-C10-N11-O12 0° | 0.000
2: C1-C2-C4-C5 177°; C4-C5-C7-C8 101°; C9-C10-N11-O12 1° | 0.001
3: C1-C2-C4-C5 46°; C4-C5-C7-C8 55°; C9-C10-N11-O12 1° | 0.023
4: C1-C2-C4-C5 43°; C4-C5-C7-C8 -127°; C9-C10-N11-O12 -1° | 0.024